**Electron affinities of radicals (calculated, gas phase, 298.15 K, ±1.8 kJ/mol)**

radical: anion | electron affinity (kJ/mol)
- [NH]C(=S)CF: [NH-]C(=S)CF | 300.9
- O=C[CH]OCCO: O=C[CH-]OCCO | 203.9
- COC1=C[N]C(O)=N1: COc1c[n-]c(O)n1 | 181.2
- COc1c[nH]c([O])n1: COc1c[nH]c([O-])n1 | 170.8
- [S]C1CC(Br)CO1: [S-]C1CC(Br)CO1 | 251.1